Bond lengths and angles of Nc1c[nH]c(/C=N\O)n1 (calculated, gas phase, atoms numbered as in the SMILES, hydrogens last):

| bond | length (Å) |
| --- | --- |
| N1-C2 | 1.394 |
| C2:C3 | 1.379 |
| C3:N4 | 1.371 |
| N4:C5 | 1.354 |
| C5-C6 | 1.444 |
| C6=N7 | 1.282 |
| N7-O8 | 1.410 |
| C5:N9 | 1.330 |
| N9:C2 | 1.357 |
| N1-H10 | 1.007 |
| N1-H11 | 1.008 |
| C3-H12 | 1.074 |
| N4-H13 | 1.004 |
| C6-H14 | 1.080 |
| O8-H15 | 0.959 |

| angle | value (degrees) |
| --- | --- |
| N1-C2-C3 | 128.7 |
| N1-C2-N9 | 120.6 |
| C3-C2-N9 | 110.6 |
| C2-C3-N4 | 105.0 |
| C3-N4-C5 | 107.7 |
| N4-C5-C6 | 126.5 |
| N4-C5-N9 | 111.1 |
| C6-C5-N9 | 122.3 |
| C5-C6-N7 | 129.9 |
| C6-N7-O8 | 111.7 |
| C5-N9-C2 | 105.6 |